**Calculated tautomers (isolated molecules, 298.15 K, from a machine-learned potential, ±1.7 kJ/mol)**

tautomer A: tautomer B | ΔH (A to B) (kJ/mol) | ΔG (A to B) (kJ/mol)
Cc1ccc(C2OC2C(N)=O)cc1: Cc1ccc(C2OC2C(=N)O)cc1 | 52.4 | 53.2
Cc1ccc(C2OC2C(N)=O)cc1: Cc1ccc(C2OC2=C(N)O)cc1 | 163.1 | 161.3
NC(=O)C1OC1C1CC1: N=C(O)C1OC1C1CC1 | 52.5 | 53.3
NC(=O)C1OC1C1CC1: NC(O)=C1OC1C1CC1 | 164.4 | 161.0
NC(=O)C1OC1CCl: NC(O)=C1OC1CCl | 161.1 | 158.7
NC(=O)C1OC1CCl: N=C(O)C1OC1CCl | 53.0 | 53.7
NC(=O)C1OC1F: NC(O)=C1OC1F | 162.8 | 160.5
NC(=O)C1OC1F: N=C(O)C1OC1F | 54.9 | 55.7
NC(=O)C1OC1O: N=C(O)C1OC1O | 52.9 | 56.1
NC(=O)C1OC1O: NC(O)=C1OC1O | 154.1 | 152.1
NC(=O)C1OC1c1ccc([N+](=O)[O-])cc1: NC(O)=C1OC1c1ccc([N+](=O)[O-])cc1 | 162.0 | 160.2
NC(=O)C1OC1c1ccc([N+](=O)[O-])cc1: N=C(O)C1OC1c1ccc([N+](=O)[O-])cc1 | 52.3 | 53.2
O=C(O)C1OC1C(F)F: OC(O)=C1OC1C(F)F | 160.0 | 155.8
O=C(O)CC1OC1Br: OC(O)=CC1OC1Br | 81.8 | 82.6
O=C(O)CC1OC1C1CO1: OC(O)=CC1OC1C1CO1 | 80.3 | 82.7
O=C(O)CC1OC1Cl: OC(O)=CC1OC1Cl | 81.8 | 83.0
O=CC1OC1OC(F)(F)F: OC=C1OC1OC(F)(F)F | 76.4 | 75.0
C#CCC(CC=C)=NO: C#CCC(CC=C)N=O | 71.7 | 69.4